Isomers, computed (isolated molecules, 298.15 K)

**C15H23N5O2 (±0.3 kcal/mol)**

{"isomer": "CCO[C@@H](N)c1cc(Cn2cncn2)ccc1[C@H](C)CNO", "delta_h_relative_to_the_lowest_isomer_listed_kcal_per_mol": 0.0}
{"isomer": "CCO[C@@H](N)c1cc(Cn2cncn2)ccc1[C@@H](C)CNO", "delta_h_relative_to_the_lowest_isomer_listed_kcal_per_mol": 2.9}

**C13H23N3O4S (±0.3 kcal/mol)**

{"isomer": "CS(=O)(=O)[C@@H]1CCC[C@H](CO)[C@@H](OCc2c[nH]nn2)CC1", "delta_h_relative_to_the_lowest_isomer_listed_kcal_per_mol": 0.0}
{"isomer": "CS(=O)(=O)[C@@H]1CCC[C@@H](CO)[C@H](OCc2c[nH]nn2)CC1", "delta_h_relative_to_the_lowest_isomer_listed_kcal_per_mol": 0.5}
{"isomer": "CS(=O)(=O)[C@@H]1CCC[C@H](CO)[C@H](OCc2c[nH]nn2)CC1", "delta_h_relative_to_the_lowest_isomer_listed_kcal_per_mol": 1.4}
{"isomer": "CS(=O)(=O)[C@@H]1CCC[C@@H](CO)[C@@H](OCc2c[nH]nn2)CC1", "delta_h_relative_to_the_lowest_isomer_listed_kcal_per_mol": 3.6}

**C12H10N4O3S (±0.9 kcal/mol)**

{"isomer": "CC(=O)Nc1cncc2c(S(N)(=O)=O)cc(C#N)cc12", "delta_h_relative_to_the_lowest_isomer_listed_kcal_per_mol": 0.0}
{"isomer": "CC(=O)N(C=O)c1cccc(C(=O)Nc2cnns2)c1", "delta_h_relative_to_the_lowest_isomer_listed_kcal_per_mol": 4.7}
{"isomer": "COC(=O)c1cccc(C(=O)N/C=C\\c2csnn2)n1", "delta_h_relative_to_the_lowest_isomer_listed_kcal_per_mol": 10.4}
{"isomer": "COc1ccncc1C#Cc1nnncc1S(C)(=O)=O", "delta_h_relative_to_the_lowest_isomer_listed_kcal_per_mol": 108.1}
{"isomer": "O=[N+]([O-])c1cc2c(cc1Sc1cnnnc1)OCCC2", "delta_h_relative_to_the_lowest_isomer_listed_kcal_per_mol": 116.0}

**C14H22O2S (±0.3 kcal/mol)**

{"isomer": "O=C(O[C@@]12CCCS[C@@H]1CC2)C1CCCCC1", "delta_h_relative_to_the_lowest_isomer_listed_kcal_per_mol": 0.0}
{"isomer": "O=C(O[C@@]12CCCS[C@H]1CC2)C1CCCCC1", "delta_h_relative_to_the_lowest_isomer_listed_kcal_per_mol": 6.2}